Enthalpies of isomers of C14H20O3, computed (gas phase, 298.15 K, ±1.1 kJ/mol)

isomer: enthalpy above the lowest of these (kJ/mol)
COc1ccc([C@H](O)[C@@H](O)CC2CCC2)cc1: 0
COc1ccc([C@H](O)[C@H](O)CC2CCC2)cc1: 4